Isomers of C14H10 made of 3 fused benzene rings (from a machine-learned potential, ±1.3 kJ/mol), computed

SMILES	pairs of crowded hydrogens	thickness (Å)	energy above the best (kJ/mol)
c1ccc2cc3ccccc3cc2c1	0	0.0	24
c1ccc2c(c1)ccc1ccccc12	1	0.0	0

---

Isomers of C18H12 made of 4 fused benzene rings (from a machine-learned potential, ±0.3 kcal/mol)

| SMILES | pairs of crowded hydrogens | thickness (Å) | energy above the best (kcal/mol) |
| --- | --- | --- | --- |
| c1ccc2cc3c(ccc4ccccc43)cc2c1 | 1 | 0.0 | 3.1 |
| c1ccc2cc3cc4ccccc4cc3cc2c1 | 0 | 0.0 | 11.9 |
| c1ccc2c(c1)ccc1ccc3ccccc3c12 | 1 | 1.5 | 6.1 |
| c1ccc2c(c1)c1ccccc1c1ccccc21 | 3 | 0.0 | 0.0 |
| c1ccc2c(c1)ccc1c3ccccc3ccc21 | 2 | 0.0 | 0.4 |